**Proton affinities (computed, isolated molecules, 298.15 K, ±0.5 kcal/mol)**

**ClC1CCSC1**

| ion formed | atom | proton affinity (kcal/mol) |
| --- | --- | --- |
| ClC1CC[SH+]C1 | S | 200.0 |

**COC(=O)CP(C)C1CCCCCC1**

| ion formed | atom | proton affinity (kcal/mol) |
| --- | --- | --- |
| COC(=O)C[PH+](C)C1CCCCCC1 | P | 232.2 |
| COC(=[OH+])CP(C)C1CCCCCC1 | O | 208.3 |
| C[OH+]C(=O)CP(C)C1CCCCCC1 | O | 191.9 |